# Bond strengths (computed, gas phase, 298.15 K, some bonds left out, ±0.6 kcal/mol)

## CCCC(=O)c1cccc(C(C)=O)c1

| bond | radicals formed | bond dissociation enthalpy (kcal/mol) |
| --- | --- | --- |
| C-H | CCCC(=O)c1c[c]cc(C(C)=O)c1 + [H] | 112.9 |
| C-H | CCCC(=O)c1cc[c]c(C(C)=O)c1 + [H] | 112.0 |
| C-H | CCCC(=O)c1[c]ccc(C(C)=O)c1 + [H] | 111.9 |
| C-H | CCCC(=O)c1[c]c(C(C)=O)ccc1 + [H] | 111.3 |
| C-H | [CH2]CCC(=O)c1cccc(C(C)=O)c1 + [H] | 101.5 |
| C-H | C[CH]CC(=O)c1cccc(C(C)=O)c1 + [H] | 98.8 |
| C-C | CCC[C]=O + CC(=O)c1c[c]ccc1 | 98.0 |
| C-C | CCCC(=O)c1c[c]ccc1 + C[C]=O | 98.0 |
| C-H | [CH2]C(=O)c1cccc(C(=O)CCC)c1 + [H] | 96.5 |
| C-H | CC[CH]C(=O)c1cccc(C(C)=O)c1 + [H] | 91.9 |
| C-C | [CH3] + [CH2]CC(=O)c1cccc(C(C)=O)c1 | 89.7 |
| C-C | CCCC(=O)c1cccc([C]=O)c1 + [CH3] | 85.4 |
| C-C | [CH2]CC + CC(=O)c1cccc([C]=O)c1 | 84.9 |
| C-C | [CH2]C + [CH2]C(=O)c1cccc(C(C)=O)c1 | 83.7 |

## CP(C)CC(=NO)c1ccc(C(F)(F)F)cc1

| bond | radicals formed | bond dissociation enthalpy (kcal/mol) |
| --- | --- | --- |
| C-F | CP(C)CC(=NO)c1ccc([C](F)F)cc1 + [F] | 117.7 |
| C-H | CP(C)CC(=NO)c1c[c]c(C(F)(F)F)cc1 + [H] | 114.0 |
| C-H | CP(C)CC(=NO)c1[c]cc(C(F)(F)F)cc1 + [H] | 112.8 |
| C-C | CP(C)CC(=NO)c1cc[c]cc1 + F[C](F)F | 110.6 |
| C-C | CP(C)C[C]=NO + FC(F)(F)c1cc[c]cc1 | 110.4 |
| C-H | [CH2]P(C)CC(=NO)c1ccc(C(F)(F)F)cc1 + [H] | 97.8 |
| C-H | CP(C)[CH]C(=NO)c1ccc(C(F)(F)F)cc1 + [H] | 88.0 |
| O-H | CP(C)CC(=N[O])c1ccc(C(F)(F)F)cc1 + [H] | 83.7 |
| C-P | [CH3] + C[P]CC(=NO)c1ccc(C(F)(F)F)cc1 | 73.8 |
| N-O | CP(C)CC(=[N])c1ccc(C(F)(F)F)cc1 + [OH] | 63.4 |
| C-P | C[P]C + [CH2]C(=NO)c1ccc(C(F)(F)F)cc1 | 61.9 |